## Conformers of CC[C@@H]1C[C@H](Cc2ccccc2)CO1 (calculated, isolated molecules, atoms numbered as in the SMILES, hydrogens last, ±0.4 kJ/mol)

conformer: shape | ΔE (kJ/mol)
1: C1-C2-C3-C4 179°; C4-C5-C6-C7 -179°; C5-C6-C7-C8 105° | 0.00
2: C1-C2-C3-C4 180°; C4-C5-C6-C7 66°; C5-C6-C7-C8 78° | 1.20
3: C1-C2-C3-C4 -65°; C4-C5-C6-C7 66°; C5-C6-C7-C8 77° | 1.74
4: C1-C2-C3-C4 179°; C4-C5-C6-C7 -180°; C5-C6-C7-C8 -76° | 1.84
5: C1-C2-C3-C4 60°; C4-C5-C6-C7 65°; C5-C6-C7-C8 71° | 2.23